Calculated forces (±0.014 nN), one bond to hydrogen stretched or pressed. Atoms in the order of the SMILES, hydrogens last

molecule                         bond     relaxed length (pm)  length (pm)  force on H, away from its neighbour (nN)  energy above the relaxed shape (zJ)
O=CCCC(=O)C1CC1                  C2–H10   110.3                132.3        -5.580                                    76
CO[C@H]1C(=O)N[C@@H]1c1ccncc1    C1–H16   109.2                131.0        -6.072                                    82
O[C@H](S)/C=C\S                  C2–H8    109.7                131.5        -5.873                                    80
CP(C)/C=C\[C@H]1C[C@@H]1c1ccco1  C12–H28  107.4                128.9        -7.109                                    94